# Conformers of C=C/C=C(/C(=O)OC(C)=O)c1ccncc1, calculated (isolated molecules, atoms numbered as in the SMILES, hydrogens last, from a machine-learned potential, ±0.004 eV)

conformer	shape	energy above the lowest (eV)
1	C1-C2-C3-C4 178°; C3-C4-C5-O6 -13°; C4-C5-O7-C8 -64°; C5-O7-C8-C9 169°; C3-C4-C11-C12 -60°	0.000
2	C1-C2-C3-C4 178°; C3-C4-C5-O6 -178°; C4-C5-O7-C8 166°; C5-O7-C8-C9 -38°; C3-C4-C11-C12 125°	0.037
3	C1-C2-C3-C4 178°; C3-C4-C5-O6 -175°; C4-C5-O7-C8 -167°; C5-O7-C8-C9 39°; C3-C4-C11-C12 125°	0.043
4	C1-C2-C3-C4 -178°; C3-C4-C5-O6 -2°; C4-C5-O7-C8 172°; C5-O7-C8-C9 -47°; C3-C4-C11-C12 -121°	0.048
5	C1-C2-C3-C4 177°; C3-C4-C5-O6 -177°; C4-C5-O7-C8 101°; C5-O7-C8-C9 170°; C3-C4-C11-C12 -57°	0.062